**Bonds broken and formed (calculated, gas phase, 298.15 K, bond dissociation enthalpies in kJ/mol, from a machine-learned potential, ±2 kJ/mol)**

OCCN1CCCC1 + F -> FCN1CCCC1 + CO
Broken: C-C in OCCN1CCCC1 339.7, F-H in F 570.3
Formed: C-F in FCN1CCCC1 464.0, C-H in CO 401.6
ΔH = 910.0 - 865.6 = 44.4 kJ/mol

OCCN1CCCNC1 + C -> CCCO + C1CNCNC1
Broken: C-N in OCCN1CCCNC1 351.3, C-H in C 438.0
Formed: C-C in CCCO 375.3, N-H in C1CNCNC1 400.6
ΔH = 789.3 - 775.9 = 13.4 kJ/mol

OCCNNC1CCC1 + CCl -> C + OCCNNC1CCC1Cl
Broken: H-C in OCCNNC1CCC1 421.6, C-Cl in CCl 349.7
Formed: H-C in C 438.0, C-Cl in OCCNNC1CCC1Cl 366.7
ΔH = 771.3 - 804.7 = -33.4 kJ/mol